**Calculated conformers (gas phase, atoms numbered as in the SMILES, hydrogens last, from a machine-learned potential, ±0.1 kcal/mol)**

CN[C@H]1[C@H](B(O)OC(=O)OC)[C@H](OC)[C@](C)(C(F)F)C[C@@H]1O:

conformer	shape	relative energy (kcal/mol)
1	C1-N2-C3-C4 145°; C3-C4-B5-O6 179°; C4-B5-O6-H29 178°; C4-B5-O7-C8 -178°; B5-O7-C8-O9 1°; N2 on C3 equatorial; B5 on C4 equatorial; O13 on C12 axial; C16 on C15 axial; C17 on C15 equatorial; O22 on C21 equatorial; hydrogen bond O6-H···O9 1.86 Å	0.00
2	C1-N2-C3-C4 78°; C3-C4-B5-O6 -8°; C4-B5-O6-H29 179°; C4-B5-O7-C8 177°; B5-O7-C8-O9 6°; hydrogen bond O6-H···O9 1.86 Å	2.27
3	C1-N2-C3-C4 -76°; C3-C4-B5-O6 -53°; C4-B5-O6-H29 176°; C4-B5-O7-C8 22°; B5-O7-C8-O9 24°; N2 on C3 equatorial; B5 on C4 equatorial; O13 on C12 axial; C16 on C15 axial; C17 on C15 equatorial; O22 on C21 equatorial	5.57

CN[C@H]1[C@H](B(O)OC(=O)OC)[C@@H](OC)[C@@](C)(C(F)F)C[C@H]1O:

conformer	shape	relative energy (kcal/mol)
1	C1-N2-C3-C4 162°; C3-C4-B5-O6 -60°; C4-B5-O6-H29 180°; C4-B5-O7-C8 177°; B5-O7-C8-O9 6°; N2 on C3 equatorial; B5 on C4 equatorial; O13 on C12 equatorial; C16 on C15 equatorial; C17 on C15 axial; O22 on C21 axial; hydrogen bond O6-H···O9 1.83 Å; hydrogen bond O22-H···N2 2.11 Å	0.00
2	C1-N2-C3-C4 164°; C3-C4-B5-O6 -179°; C4-B5-O6-H29 -177°; C4-B5-O7-C8 177°; B5-O7-C8-O9 178°; N2 on C3 axial; B5 on C4 axial; O13 on C12 axial; C16 on C15 axial; C17 on C15 equatorial; O22 on C21 equatorial; hydrogen bond N2-H···O13 2.23 Å	0.99
3	C1-N2-C3-C4 78°; C3-C4-B5-O6 1°; C4-B5-O6-H29 176°; C4-B5-O7-C8 -27°; B5-O7-C8-O9 -26°; N2 on C3 axial; B5 on C4 axial; O13 on C12 axial; C16 on C15 axial; C17 on C15 equatorial; O22 on C21 equatorial; hydrogen bond N2-H···O13 2.15 Å; hydrogen bond O22-H···N2 2.09 Å	1.84
4	C1-N2-C3-C4 136°; C3-C4-B5-O6 6°; C4-B5-O6-H29 177°; C4-B5-O7-C8 -178°; B5-O7-C8-O9 0°; N2 on C3 axial; B5 on C4 axial; O13 on C12 axial; C16 on C15 axial; C17 on C15 equatorial; O22 on C21 equatorial; hydrogen bond O6-H···O9 1.86 Å	2.64
5	C1-N2-C3-C4 134°; C3-C4-B5-O6 4°; C4-B5-O6-H29 -2°; C4-B5-O7-C8 -31°; B5-O7-C8-O9 -21°; N2 on C3 axial; B5 on C4 axial; O13 on C12 axial; C16 on C15 axial; C17 on C15 equatorial; O22 on C21 equatorial	7.11

CN[C@H]1[C@@H](B(O)OC(=O)OC)[C@H](OC)[C@](C)(C(F)F)C[C@@H]1O:

conformer	shape	relative energy (kcal/mol)
1	C1-N2-C3-C4 80°; C3-C4-B5-O6 28°; C4-B5-O6-H29 180°; C4-B5-O7-C8 -178°; B5-O7-C8-O9 -1°; N2 on C3 equatorial; B5 on C4 axial; O13 on C12 axial; C16 on C15 axial; C17 on C15 equatorial; O22 on C21 equatorial; hydrogen bond O6-H···O9 1.85 Å	0.00
2	C1-N2-C3-C4 88°; C3-C4-B5-O6 88°; C4-B5-O6-H29 -178°; C4-B5-O7-C8 176°; B5-O7-C8-O9 5°; hydrogen bond N2-H···O22 2.22 Å; hydrogen bond O6-H···O9 1.86 Å	0.77
3	C1-N2-C3-C4 168°; C3-C4-B5-O6 -85°; C4-B5-O6-H29 177°; C4-B5-O7-C8 -176°; B5-O7-C8-O9 -1°; hydrogen bond O6-H···O9 1.89 Å	0.80
4	C1-N2-C3-C4 175°; C3-C4-B5-O6 79°; C4-B5-O6-H29 -179°; C4-B5-O7-C8 177°; B5-O7-C8-O9 4°; hydrogen bond O6-H···O9 1.85 Å	3.22
5	C1-N2-C3-C4 158°; C3-C4-B5-O6 -111°; C4-B5-O6-H29 -7°; C4-B5-O7-C8 161°; B5-O7-C8-O9 -44°; N2 on C3 axial; B5 on C4 equatorial; O13 on C12 equatorial; C16 on C15 equatorial; C17 on C15 axial; O22 on C21 axial	4.27

CN[C@H]1[C@@H](B(O)OC(=O)OC)[C@@H](OC)[C@](C)(C(F)F)C[C@@H]1O:

conformer	shape	relative energy (kcal/mol)
1	C1-N2-C3-C4 169°; C3-C4-B5-O6 10°; C4-B5-O6-H29 7°; C4-B5-O7-C8 18°; B5-O7-C8-O9 29°; hydrogen bond O6-H···N2 1.76 Å	0.00
2	C1-N2-C3-C4 76°; C3-C4-B5-O6 -118°; C4-B5-O6-H29 179°; C4-B5-O7-C8 -179°; B5-O7-C8-O9 -1°; N2 on C3 equatorial; B5 on C4 axial; O13 on C12 equatorial; C16 on C15 axial; C17 on C15 equatorial; O22 on C21 equatorial; hydrogen bond O6-H···O9 1.86 Å	0.93
3	C1-N2-C3-C4 168°; C3-C4-B5-O6 62°; C4-B5-O6-H29 -179°; C4-B5-O7-C8 180°; B5-O7-C8-O9 -1°; N2 on C3 equatorial; B5 on C4 axial; O13 on C12 equatorial; C16 on C15 axial; C17 on C15 equatorial; O22 on C21 equatorial; hydrogen bond O6-H···O9 1.84 Å	4.67
4	C1-N2-C3-C4 84°; C3-C4-B5-O6 -93°; C4-B5-O6-H29 178°; C4-B5-O7-C8 -178°; B5-O7-C8-O9 1°; hydrogen bond N2-H···O13 2.28 Å; hydrogen bond O6-H···O9 1.87 Å	7.79

CC(=O)[C@H]1C[C@H](NC(=O)Nc2cccnn2)[C@]1(C(F)F)C(F)(F)F:

conformer	shape	relative energy (kcal/mol)
1	C1-C2-C4-C5 174°; C5-C6-N7-C8 177°; C6-N7-C8-O9 -4°; N7-C8-N10-C11 -6°; C8-N10-C11-C12 -175°; hydrogen bond N7-H···N16 1.91 Å	0.00
2	C1-C2-C4-C5 173°; C5-C6-N7-C8 176°; C6-N7-C8-O9 -5°; N7-C8-N10-C11 -179°; C8-N10-C11-C12 6°	2.41
3	C1-C2-C4-C5 -179°; C5-C6-N7-C8 141°; C6-N7-C8-O9 -4°; N7-C8-N10-C11 -4°; C8-N10-C11-C12 -175°; hydrogen bond N7-H···N16 1.89 Å	3.39
4	C1-C2-C4-C5 139°; C5-C6-N7-C8 171°; C6-N7-C8-O9 -10°; N7-C8-N10-C11 -179°; C8-N10-C11-C12 8°	4.34
5	C1-C2-C4-C5 167°; C5-C6-N7-C8 -30°; C6-N7-C8-O9 1°; N7-C8-N10-C11 2°; C8-N10-C11-C12 178°; hydrogen bond N7-H···N16 1.87 Å	4.84

CC(=O)[C@H]1C[C@H](NC(=O)Nc2cccnn2)[C@@]1(C(F)F)C(F)(F)F:

conformer	shape	relative energy (kcal/mol)
1	C1-C2-C4-C5 173°; C5-C6-N7-C8 146°; C6-N7-C8-O9 -5°; N7-C8-N10-C11 -5°; C8-N10-C11-C12 -176°; hydrogen bond N7-H···N16 1.90 Å	0.00
2	C1-C2-C4-C5 -172°; C5-C6-N7-C8 -38°; C6-N7-C8-O9 -9°; N7-C8-N10-C11 -4°; C8-N10-C11-C12 -176°; hydrogen bond N7-H···N16 1.88 Å	0.45
3	C1-C2-C4-C5 -9°; C5-C6-N7-C8 143°; C6-N7-C8-O9 -6°; N7-C8-N10-C11 -4°; C8-N10-C11-C12 -175°; hydrogen bond N7-H···N16 1.90 Å	1.42
4	C1-C2-C4-C5 170°; C5-C6-N7-C8 -176°; C6-N7-C8-O9 -5°; N7-C8-N10-C11 -178°; C8-N10-C11-C12 -2°	1.49
5	C1-C2-C4-C5 20°; C5-C6-N7-C8 155°; C6-N7-C8-O9 -8°; N7-C8-N10-C11 -5°; C8-N10-C11-C12 -176°; hydrogen bond N7-H···N16 1.88 Å	2.04